Torsional profiles, computed (isolated molecules, the rest relaxed at each angle, atoms numbered as in the SMILES, hydrogens last, machine-learned potential, ±0.004 eV)

c1coc(C2CCCC2)c1:

| O3-C4-C5-C6 angle (degrees) | energy (eV) |
| --- | --- |
| -150 | 0.055 |
| -120 | 0.074 |
| -90 | 0.033 |
| -60 | 0.000 |
| -30 | 0.046 |
| 0 | 0.111 |
| 30 | 0.046 |
| 60 | 0.000 |
| 90 | 0.033 |
| 120 | 0.074 |
| 150 | 0.055 |
| 180 | 0.028 |

C=Cc1cccc(P(C)C)c1:

| C1-C2-C3-C4 angle (degrees) | energy (eV) |
| --- | --- |
| -150 | 0.013 |
| -120 | 0.086 |
| -90 | 0.153 |
| -60 | 0.092 |
| -30 | 0.014 |
| 0 | 0.000 |
| 30 | 0.014 |
| 60 | 0.092 |
| 90 | 0.153 |
| 120 | 0.086 |
| 150 | 0.013 |
| 180 | 0.005 |

C=C/C=C/CCl:

| C1-C2-C3-C4 angle (degrees) | energy (eV) |
| --- | --- |
| -150 | 0.069 |
| -120 | 0.227 |
| -90 | 0.261 |
| -60 | 0.167 |
| -30 | 0.128 |
| 0 | 0.148 |
| 30 | 0.128 |
| 60 | 0.167 |
| 90 | 0.261 |
| 120 | 0.227 |
| 150 | 0.069 |
| 180 | 0.000 |

FC(F)(F)[C@@H]1CCO1:

| F1-C2-C5-C6 angle (degrees) | energy (eV) |
| --- | --- |
| -150 | 0.160 |
| -120 | 0.192 |
| -90 | 0.036 |
| -60 | 0.020 |
| -30 | 0.167 |
| 0 | 0.188 |
| 30 | 0.035 |
| 60 | 0.022 |
| 90 | 0.164 |
| 120 | 0.193 |
| 150 | 0.038 |
| 180 | 0.019 |